## Calculated conformers (gas phase, atoms numbered as in the SMILES, hydrogens last, from a machine-learned potential, ±0.004 eV)

### CC/C=C\[C@@H](C=O)C(C)(C)C

conformer: shape | energy above the lowest (eV)
- 1: C1-C2-C3-C4 117°; C3-C4-C5-C6 125°; C4-C5-C6-O7 -134°; C4-C5-C8-C9 -61° | 0.000
- 2: C1-C2-C3-C4 -110°; C3-C4-C5-C6 129°; C4-C5-C6-O7 -126°; C4-C5-C8-C9 68° | 0.002
- 3: C1-C2-C3-C4 -122°; C3-C4-C5-C6 136°; C4-C5-C6-O7 34°; C4-C5-C8-C9 67° | 0.009
- 4: C1-C2-C3-C4 122°; C3-C4-C5-C6 120°; C4-C5-C6-O7 111°; C4-C5-C8-C9 65° | 0.014
- 5: C1-C2-C3-C4 -113°; C3-C4-C5-C6 121°; C4-C5-C6-O7 111°; C4-C5-C8-C9 -177° | 0.019

### COC(=O)NCc1ccccc1

- 1: C1-O2-C3-O4 1°; O2-C3-N5-C6 -170°; C3-N5-C6-C7 90°; N5-C6-C7-C8 107° | 0.000
- 2: C1-O2-C3-O4 1°; O2-C3-N5-C6 -169°; C3-N5-C6-C7 87°; N5-C6-C7-C8 102° | 0.000
- 3: C1-O2-C3-O4 1°; O2-C3-N5-C6 172°; C3-N5-C6-C7 149°; N5-C6-C7-C8 133° | 0.028
- 4: C1-O2-C3-O4 1°; O2-C3-N5-C6 -16°; C3-N5-C6-C7 -79°; N5-C6-C7-C8 92° | 0.089

### Cc1ccc([C@H]2CC[C@H]([S@@](C)=O)CC2)cc1

- 1: C4-C5-C6-C7 118°; C8-C9-S10-C11 73°; C5 on C6 equatorial; S10 on C9 equatorial | 0.000
- 2: C4-C5-C6-C7 116°; C8-C9-S10-C11 176°; C5 on C6 equatorial; S10 on C9 equatorial | 0.007
- 3: C4-C5-C6-C7 120°; C8-C9-S10-C11 -60°; C5 on C6 equatorial; S10 on C9 equatorial | 0.031
- 4: C4-C5-C6-C7 113°; C8-C9-S10-C11 67° | 0.235
- 5: C4-C5-C6-C7 120°; C8-C9-S10-C11 77° | 0.242

### C=C(C)/C=C/[C@@H](O)F

- 1: C1-C2-C4-C5 -180°; C4-C5-C6-O7 -121°; C5-C6-O7-H17 46° | 0.000
- 2: C1-C2-C4-C5 -180°; C4-C5-C6-O7 19°; C5-C6-O7-H17 49° | 0.002
- 3: C1-C2-C4-C5 179°; C4-C5-C6-O7 127°; C5-C6-O7-H17 -177° | 0.013
- 4: C1-C2-C4-C5 178°; C4-C5-C6-O7 113°; C5-C6-O7-H17 46° | 0.026

### COC(=O)[C@@H](S[C@@H]1COC[C@@H](B(O)O)C1)c1ccnnc1

- 1: C1-O2-C3-O4 3°; O2-C3-C5-S6 96°; C3-C5-S6-C7 88°; C5-S6-C7-C8 -93°; C10-C11-B12-O13 133°; S6 on C7 equatorial; B12 on C11 axial | 0.000
- 2: C1-O2-C3-O4 -1°; O2-C3-C5-S6 -57°; C3-C5-S6-C7 -165°; C5-S6-C7-C8 -162°; C10-C11-B12-O13 -27°; S6 on C7 axial; B12 on C11 equatorial | 0.137
- 3: C1-O2-C3-O4 1°; O2-C3-C5-S6 111°; C3-C5-S6-C7 -174°; C5-S6-C7-C8 -166°; C10-C11-B12-O13 156°; S6 on C7 axial; B12 on C11 equatorial | 0.159
- 4: C1-O2-C3-O4 2°; O2-C3-C5-S6 101°; C3-C5-S6-C7 -171°; C5-S6-C7-C8 48°; C10-C11-B12-O13 132°; S6 on C7 equatorial; B12 on C11 axial | 0.193

### COC(=O)[C@@H](S[C@@H]1COC[C@H](B(O)O)C1)c1ccnnc1

- 1: C1-O2-C3-O4 -2°; O2-C3-C5-S6 -64°; C3-C5-S6-C7 85°; C5-S6-C7-C8 -146°; C10-C11-B12-O13 -8°; S6 on C7 equatorial; B12 on C11 equatorial | 0.000
- 2: C1-O2-C3-O4 1°; O2-C3-C5-S6 112°; C3-C5-S6-C7 -49°; C5-S6-C7-C8 -67°; C10-C11-B12-O13 26°; S6 on C7 equatorial; B12 on C11 equatorial | 0.155
- 3: C1-O2-C3-O4 -1°; O2-C3-C5-S6 -73°; C3-C5-S6-C7 -53°; C5-S6-C7-C8 -145°; C10-C11-B12-O13 -159°; S6 on C7 equatorial; B12 on C11 equatorial | 0.161
- 4: C1-O2-C3-O4 180°; O2-C3-C5-S6 86°; C3-C5-S6-C7 -153°; C5-S6-C7-C8 -70°; C10-C11-B12-O13 -15°; S6 on C7 equatorial; B12 on C11 equatorial | 0.588